# Computed conformers (isolated molecules, atoms numbered as in the SMILES, hydrogens last, from a machine-learned potential, ±0.1 kcal/mol)

## CCc1ccc(S)cc1

conformer	shape	relative energy (kcal/mol)
1	C1-C2-C3-C4 -90°; C5-C6-S7-H17 4°	0.00
2	C1-C2-C3-C4 -92°; C5-C6-S7-H17 -79°	0.47

## CN(C)c1ccc(Oc2ccccc2)cc1

conformer	shape	relative energy (kcal/mol)
1	C1-N2-C4-C5 -19°; C6-C7-O8-C9 100°; C7-O8-C9-C10 -8°	0.00
2	C1-N2-C4-C5 -162°; C6-C7-O8-C9 -113°; C7-O8-C9-C10 15°	0.02
3	C1-N2-C4-C5 -132°; C6-C7-O8-C9 -124°; C7-O8-C9-C10 -159°	0.36
4	C1-N2-C4-C5 -2°; C6-C7-O8-C9 -45°; C7-O8-C9-C10 -35°	0.59

## COC(=O)c1ccc(C(=O)O)cc1

conformer	shape	relative energy (kcal/mol)
1	C1-O2-C3-O4 0°; O2-C3-C5-C6 1°; C7-C8-C9-O10 -1°; C8-C9-O11-H19 180°	0.00
2	C1-O2-C3-O4 0°; O2-C3-C5-C6 -1°; C7-C8-C9-O10 178°; C8-C9-O11-H19 180°	0.05
3	C1-O2-C3-O4 0°; O2-C3-C5-C6 1°; C7-C8-C9-O10 1°; C8-C9-O11-H19 -180°	1.15
4	C1-O2-C3-O4 0°; O2-C3-C5-C6 178°; C7-C8-C9-O10 157°; C8-C9-O11-H19 -7°	6.10

## COC(=O)c1ccc(C(=O)OC)cc1

conformer	shape	relative energy (kcal/mol)
1	C1-O2-C3-O4 0°; O2-C3-C5-C6 180°; C7-C8-C9-O10 -179°; C8-C9-O11-C12 180°	0.00
2	C1-O2-C3-O4 0°; O2-C3-C5-C6 -179°; C7-C8-C9-O10 2°; C8-C9-O11-C12 -179°	0.07

## COC(=O)c1ccc(C(C)(C)C)cc1

conformer	shape	relative energy (kcal/mol)
1	C1-O2-C3-O4 0°; O2-C3-C5-C6 -180°; C7-C8-C9-C10 -179°	0.00
2	C1-O2-C3-O4 0°; O2-C3-C5-C6 -180°; C7-C8-C9-C10 0°	0.02

## COC(=O)c1ccc(C(C)=O)cc1

conformer	shape	relative energy (kcal/mol)
1	C1-O2-C3-O4 0°; O2-C3-C5-C6 -179°; C7-C8-C9-C10 0°	0.00
2	C1-O2-C3-O4 0°; O2-C3-C5-C6 0°; C7-C8-C9-C10 -1°	0.13